## Vibrations (computed, isolated molecules, harmonic)

### CC(=O)N[C@]1(F)CCCC[C@@H](CO)C1, C10H18FNO2

Harmonic vibrations (cm^-1): 46, 57, 63, 67, 108, 127, 162, 199, 206, 253, 258, 298, 315, 347, 358, 405, 424, 472, 484, 501, 511, 528, 562, 630, 695, 762, 818, 839, 873, 900, 913, 964, 975, 984, 1006, 1028, 1047, 1058, 1059, 1096, 1112, 1118, 1136, 1156, 1203, 1222, 1245, 1255, 1263, 1278, 1293, 1311, 1320, 1338, 1347, 1384, 1399, 1401, 1403, 1412, 1423, 1452, 1476, 1479, 1492, 1494, 1497, 1500, 1515, 1526, 1563, 1773, 2999, 3010, 3018, 3026, 3037, 3049, 3054, 3058, 3060, 3064, 3071, 3083, 3109, 3130, 3138, 3164, 3614, 3861
Zero-point energy: 175.4 kcal/mol
Entropy at 298.15 K (vibrations below 60 cm^-1 counted as 60): 509.4 J/(mol K)
Rotational constants (GHz): 0.839, 0.530, 0.393

### c1cc(NC2CCCCCC2)ncn1, C11H17N3

Harmonic vibrations (cm^-1): 32, 59, 66, 138, 171, 195, 245, 261, 303, 336, 363, 380, 431, 449, 496, 535, 554, 572, 618, 690, 752, 789, 808, 827, 843, 858, 870, 884, 958, 974, 982, 996, 1006, 1020, 1032, 1047, 1092, 1099, 1108, 1140, 1167, 1186, 1214, 1228, 1234, 1244, 1262, 1306, 1317, 1330, 1356, 1368, 1371, 1381, 1386, 1398, 1403, 1407, 1416, 1432, 1470, 1486, 1492, 1493, 1494, 1508, 1508, 1560, 1609, 1640, 3012, 3015, 3017, 3023, 3024, 3029, 3036, 3065, 3070, 3072, 3077, 3080, 3084, 3173, 3181, 3219, 3619
Zero-point energy: 172.2 kcal/mol
Entropy at 298.15 K (vibrations below 60 cm^-1 counted as 60): 460.7 J/(mol K)
Rotational constants (GHz): 1.931, 0.318, 0.310